Computed electron affinities of radicals (gas phase, 298.15 K, ±1.8 kJ/mol)

radical: anion | electron affinity (kJ/mol)
O=C[CH]OCBr: O=C[CH-]OCBr | 207